**Computed isomers (gas phase, 298.15 K)**

**C12H11ClF3NO (±3 kJ/mol)**

isomer	ΔH relative to the lowest isomer listed (kJ/mol)
C=C[C@H](N/C=C\c1ccc(Cl)cc1)OC(F)(F)F	0
C=C[C@H](N/C=C\OC(F)(F)F)c1ccc(Cl)cc1	30

**C12H12ClNO3 (±1.1 kJ/mol)**

isomer	ΔH relative to the lowest isomer listed (kJ/mol)
CC(=O)NCOC(=O)/C=C/c1ccc(Cl)cc1	0
CC(=O)NCOC(=O)/C=C\c1ccc(Cl)cc1	19